Computed bond strengths (gas phase, 298.15 K, machine-learned potential, ±2 kJ/mol):

**CC(=O)Nc1ccc(NC(C)=O)[nH]1**

| bond | radicals formed | bond dissociation enthalpy (kJ/mol) |
| --- | --- | --- |
| C-C | methyl radical, [CH3] + CC(=O)Nc1ccc(N[C]=O)[nH]1 | 374.4 |
| C-N | acetyl radical, C[C]=O + CC(=O)Nc1ccc([NH])[nH]1 | 298.4 |
| C-N | CC([NH])=O + CC(=O)Nc1cc[c][nH]1 | 487.1 |
| C-H | [CH2]C(=O)Nc1ccc(NC(C)=O)[nH]1 + hydrogen atom, [H] | 406.6 |
| N-H | CC(=O)[N]c1ccc(NC(C)=O)[nH]1 + hydrogen atom, [H] | 331.0 |
| C-H | CC(=O)Nc1[c]cc(NC(C)=O)[nH]1 + hydrogen atom, [H] | 502.6 |
| N-H | CC(=O)NC1=CC=C(NC(C)=O)[N]1 + hydrogen atom, [H] | 316.0 |

**C=Cc1coc(S(C)(=O)=O)n1**

| bond | radicals formed | bond dissociation enthalpy (kJ/mol) |
| --- | --- | --- |
| C-C | vinyl radical, [CH]=C + CS(=O)(=O)c1n[c]co1 | 523.5 |
| C-S | C=Cc1co[c]n1 + C[S](=O)=O | 337.0 |
| C-S | C=Cc1coc([S](=O)=O)n1 + methyl radical, [CH3] | 318.8 |
| C-H | [CH]=Cc1coc(S(C)(=O)=O)n1 + hydrogen atom, [H] | 473.2 |
| C-H | C=[C]c1coc(S(C)(=O)=O)n1 + hydrogen atom, [H] | 450.3 |
| C-H | C=Cc1[c]oc(S(C)(=O)=O)n1 + hydrogen atom, [H] | 510.8 |
| C-H | [CH2]S(=O)(=O)c1nc(C=C)co1 + hydrogen atom, [H] | 440.2 |